Isomers of C9H15NO (computed, gas phase, 298.15 K, machine-learned potential, ±0.2 kcal/mol)

isomer	ΔH relative to the lowest isomer listed (kcal/mol)
C=CC/C(CC1CCC1)=N\O	0.0
C=CC/C(CC1CCC1)=N/O	0.3